# Calculated isomers (isolated molecules, 298.15 K)

## C8H15BrN2O (±0.9 kJ/mol)

| isomer | relative enthalpy (kJ/mol) |
| --- | --- |
| CC(=O)N[C@@H]1C[C@](Br)(N(C)C)C1 | 4.4 |
| CC(=O)N[C@@H]1C[C@@](Br)(N(C)C)C1 | 0.0 |

## C6H12N2O2 (±1.9 kJ/mol)

| isomer | relative enthalpy (kJ/mol) |
| --- | --- |
| CC(C)C/N=C/C[N+](=O)[O-] | 295.9 |
| C[C@H]1C[C@H](/C=N\O)O[C@@H]1N | 157.7 |
| C=C[C@H](N)C(=O)OCCN | 50.0 |
| N[C@H](C(=O)NCO)C1CC1 | 35.7 |
| CN(CC=O)C(=O)CCN | 16.9 |
| CN(C)[C@H]1C[C@@H](N)OC1=O | 0.0 |

## C4H10N2OS2 (±1.7 kJ/mol)

| isomer | relative enthalpy (kJ/mol) |
| --- | --- |
| CSNC(=S)NCCO | 81.3 |
| CSCNC(=O)[C@H](N)S | 32.7 |
| CS[C@H](N)C(=O)NCS | 31.0 |
| CSCNC(=O)NCS | 11.5 |
| CC(=O)NCSSCN | 10.4 |
| NCCSSCC(N)=O | 0.0 |